# Conformers, computed (isolated molecules, atoms numbered as in the SMILES, hydrogens last, machine-learned potential, ±0.4 kJ/mol)

## COC(=O)CN[C@H]1CNc2nc(/N=C/[C@@H]3CN3)c(C)cc21

| conformer | shape | relative energy (kJ/mol) |
| --- | --- | --- |
| 1 | C1-O2-C3-O4 0°; O2-C3-C5-N6 170°; C3-C5-N6-C7 -99°; C5-N6-C7-C8 -77°; N11-C12-N13-C14 -9°; hydrogen bond N17-H···N13 2.27 Å | 0.00 |
| 2 | C1-O2-C3-O4 -2°; O2-C3-C5-N6 161°; C3-C5-N6-C7 165°; C5-N6-C7-C8 -176°; N11-C12-N13-C14 -16°; hydrogen bond N17-H···N13 2.28 Å | 2.18 |
| 3 | C1-O2-C3-O4 1°; O2-C3-C5-N6 -158°; C3-C5-N6-C7 -166°; C5-N6-C7-C8 63°; N11-C12-N13-C14 -24°; hydrogen bond N17-H···N13 2.28 Å | 3.29 |
| 4 | C1-O2-C3-O4 1°; O2-C3-C5-N6 -165°; C3-C5-N6-C7 71°; C5-N6-C7-C8 87°; N11-C12-N13-C14 20°; hydrogen bond N17-H···N13 2.27 Å | 3.41 |
| 5 | C1-O2-C3-O4 0°; O2-C3-C5-N6 38°; C3-C5-N6-C7 61°; C5-N6-C7-C8 74°; N11-C12-N13-C14 -25°; hydrogen bond N17-H···N13 2.29 Å | 8.67 |

## COC(=O)CN[C@H]1CNc2nc(/N=C\[C@H]3CN3)c(C)cc21

| conformer | shape | relative energy (kJ/mol) |
| --- | --- | --- |
| 1 | C1-O2-C3-O4 1°; O2-C3-C5-N6 147°; C3-C5-N6-C7 -81°; C5-N6-C7-C8 -73°; N11-C12-N13-C14 -68°; hydrogen bond N17-H···N11 2.06 Å | 0.00 |
| 2 | C1-O2-C3-O4 1°; O2-C3-C5-N6 164°; C3-C5-N6-C7 -94°; C5-N6-C7-C8 -77°; N11-C12-N13-C14 -53° | 0.61 |
| 3 | C1-O2-C3-O4 1°; O2-C3-C5-N6 -168°; C3-C5-N6-C7 70°; C5-N6-C7-C8 88°; N11-C12-N13-C14 57° | 4.94 |
| 4 | C1-O2-C3-O4 0°; O2-C3-C5-N6 33°; C3-C5-N6-C7 62°; C5-N6-C7-C8 86°; N11-C12-N13-C14 56° | 10.84 |

## COC(=O)CN[C@H]1CNc2nc(/N=C\[C@@H]3CN3)c(C)cc21

| conformer | shape | relative energy (kJ/mol) |
| --- | --- | --- |
| 1 | C1-O2-C3-O4 -2°; O2-C3-C5-N6 162°; C3-C5-N6-C7 -79°; C5-N6-C7-C8 72°; N11-C12-N13-C14 -61° | 0.00 |
| 2 | C1-O2-C3-O4 1°; O2-C3-C5-N6 -163°; C3-C5-N6-C7 -145°; C5-N6-C7-C8 -71°; N11-C12-N13-C14 -59°; hydrogen bond N6-H···O4 2.19 Å | 0.63 |
| 3 | C1-O2-C3-O4 1°; O2-C3-C5-N6 -164°; C3-C5-N6-C7 68°; C5-N6-C7-C8 113°; N11-C12-N13-C14 -61° | 2.08 |
| 4 | C1-O2-C3-O4 2°; O2-C3-C5-N6 -171°; C3-C5-N6-C7 88°; C5-N6-C7-C8 -52°; N11-C12-N13-C14 -57° | 6.68 |
| 5 | C1-O2-C3-O4 1°; O2-C3-C5-N6 38°; C3-C5-N6-C7 -166°; C5-N6-C7-C8 -72°; N11-C12-N13-C14 -57° | 9.33 |

## COC(=O)CNCN(O)/C=C(/N)c1cc2nccc(Br)c2cc1F

| conformer | shape | relative energy (kJ/mol) |
| --- | --- | --- |
| 1 | C1-O2-C3-O4 4°; O2-C3-C5-N6 33°; C3-C5-N6-C7 71°; C5-N6-C7-N8 -64°; N6-C7-N8-O9 -66° | 0.00 |
| 2 | C1-O2-C3-O4 -1°; O2-C3-C5-N6 -157°; C3-C5-N6-C7 77°; C5-N6-C7-N8 -55°; N6-C7-N8-O9 -70°; hydrogen bond O9-H···O4 1.86 Å | 6.26 |
| 3 | C1-O2-C3-O4 -3°; O2-C3-C5-N6 -126°; C3-C5-N6-C7 81°; C5-N6-C7-N8 -46°; N6-C7-N8-O9 94° | 8.61 |
| 4 | C1-O2-C3-O4 -1°; O2-C3-C5-N6 -35°; C3-C5-N6-C7 176°; C5-N6-C7-N8 -59°; N6-C7-N8-O9 -74° | 16.56 |
| 5 | C1-O2-C3-O4 -1°; O2-C3-C5-N6 160°; C3-C5-N6-C7 162°; C5-N6-C7-N8 77°; N6-C7-N8-O9 65°; hydrogen bond O9-H···N6 2.23 Å | 32.83 |